Effects of one substituent (computed, gas phase, 298.15 K, ±1.9 kJ/mol)

**Bond dissociation enthalpy**

substituent,molecule,product,bond dissociation enthalpy (kJ/mol)
trimethylsilyl,C[Si](C)(C)C(O)CC1CCC1,C[Si](C)(C)C([O])CC1CCC1 + [H],392.5
H,OCCC1CCC1,[O]CCC1CCC1 + [H],437.9
tert-butyl,CC(C)(C)C(O)CC1CCC1,CC(C)(C)C([O])CC1CCC1 + [H],439.4
2-hydroxyethyl,OCCC(O)CC1CCC1,[O]C(CCO)CC1CCC1 + [H],441.4
amino,NC(O)CC1CCC1,NC([O])CC1CCC1 + [H],442.5
4-methoxyphenyl,COc1ccc(C(O)CC2CCC2)cc1,COc1ccc(C([O])CC2CCC2)cc1 + [H],443.1
allyl,C=CCC(O)CC1CCC1,C=CCC([O])CC1CCC1 + [H],444.2

**Deprotonation enthalpy**

substituent,molecule,product,deprotonation enthalpy (kJ/mol)
nitro,O=[N+]([O-])COCF,O=[N+]([O-])[CH-]OCF,1468.5
formyl,O=CCOCF,O=C[CH-]OCF,1488.0
acetyl,CC(=O)COCF,CC(=O)[CH-]OCF,1501.1
methylsulfonyl,CS(=O)(=O)COCF,CS(=O)(=O)[CH-]OCF,1515.4
carboxy,O=C(O)COCF,O=C(O)[CH-]OCF,1517.2
methoxycarbonyl,COC(=O)COCF,COC(=O)[CH-]OCF,1531.2
cyano,N#CCOCF,N#C[CH-]OCF,1531.9
carbamoyl,NC(=O)COCF,NC(=O)[CH-]OCF,1551.3

**Proton affinity**

substituent,molecule,product,proton affinity (kJ/mol)
nitro,O=[N+]([O-])CS(=O)(=O)NCF,O=[N+]([O-])CS(=O)(=[OH+])NCF,743.0
fluoro,O=S(=O)(CF)NCF,O=S(=[OH+])(CF)NCF,753.4
methylthio,CSCS(=O)(=O)NCF,CSCS(=O)(=[OH+])NCF,794.2
cyclopropyl,O=S(=O)(CC1CC1)NCF,O=S(=[OH+])(CC1CC1)NCF,797.6
isopropyl,CC(C)CS(=O)(=O)NCF,CC(C)CS(=O)(=[OH+])NCF,800.4
tert-butyl,CC(C)(C)CS(=O)(=O)NCF,CC(C)(C)CS(=O)(=[OH+])NCF,803.9
phenyl,O=S(=O)(Cc1ccccc1)NCF,O=S(=[OH+])(Cc1ccccc1)NCF,805.0
benzyl,O=S(=O)(CCc1ccccc1)NCF,O=S(=[OH+])(CCc1ccccc1)NCF,819.1